**Conformers, calculated (gas phase, atoms numbered as in the SMILES, hydrogens last, from a machine-learned potential, ±0.1 kcal/mol)**

**NC/C=C(\O)CC(=O)O**

| conformer | shape | ΔE (kcal/mol) |
| --- | --- | --- |
| 1 | H10-N1-C2-C3 -72°; N1-C2-C3-C4 -34°; C3-C4-O5-H15 13°; C3-C4-C6-C7 -115°; C4-C6-C7-O8 141°; hydrogen bond O5-H···N1 1.78 Å | 0.00 |
| 2 | H10-N1-C2-C3 -168°; N1-C2-C3-C4 31°; C3-C4-O5-H15 -9°; C3-C4-C6-C7 -116°; C4-C6-C7-O8 142°; hydrogen bond O5-H···N1 1.78 Å | 0.43 |
| 3 | H10-N1-C2-C3 -175°; N1-C2-C3-C4 35°; C3-C4-O5-H15 -14°; C3-C4-C6-C7 108°; C4-C6-C7-O8 -21°; hydrogen bond O5-H···N1 1.84 Å | 0.55 |
| 4 | H10-N1-C2-C3 -172°; N1-C2-C3-C4 35°; C3-C4-O5-H15 -10°; C3-C4-C6-C7 -121°; C4-C6-C7-O8 -132°; hydrogen bond O5-H···N1 1.84 Å | 1.18 |

**C=CC[C@H]1CC[C@H](C2CCC2)C1=O**

| conformer | shape | ΔE (kcal/mol) |
| --- | --- | --- |
| 1 | C1-C2-C3-C4 -117°; C2-C3-C4-C5 65°; C6-C7-C8-C9 65° | 0.00 |
| 2 | C1-C2-C3-C4 -118°; C2-C3-C4-C5 66°; C6-C7-C8-C9 -57° | 0.18 |
| 3 | C1-C2-C3-C4 -102°; C2-C3-C4-C5 -54°; C6-C7-C8-C9 171° | 0.56 |
| 4 | C1-C2-C3-C4 6°; C2-C3-C4-C5 72°; C6-C7-C8-C9 66° | 0.67 |
| 5 | C1-C2-C3-C4 117°; C2-C3-C4-C5 65°; C6-C7-C8-C9 -180° | 0.72 |